Electron affinities of radicals (computed, gas phase, 298.15 K, machine-learned potential, ±2 kJ/mol)

radical: anion; electron affinity (kJ/mol)
[NH]CCC(Br)C1CCC1: [NH-]CCC(Br)C1CCC1; 106